**Deprotonation enthalpies, calculated (gas phase, 298.15 K, machine-learned potential, ±0.5 kcal/mol)**

C=CCNC=CC(N)=O

{"ion_formed": "C=CC[N-]C=CC(N)=O", "atom": "N", "deprotonation_enthalpy_kcal_per_mol": 351.3}
{"ion_formed": "C=CCNC=CC([NH-])=O", "atom": "N", "deprotonation_enthalpy_kcal_per_mol": 360.3}

O=C(O)CNO

{"ion_formed": "O=C([O-])CNO", "atom": "O", "deprotonation_enthalpy_kcal_per_mol": 332.0}

COCOCOCS(C)(=O)=O

{"ion_formed": "[CH2-]S(=O)(=O)COCOCOC", "atom": "C", "deprotonation_enthalpy_kcal_per_mol": 363.8}
{"ion_formed": "COCOCO[CH-]S(C)(=O)=O", "atom": "C", "deprotonation_enthalpy_kcal_per_mol": 366.2}

OCc1cnc(CO)cn1

{"ion_formed": "[O-]Cc1cnc(CO)cn1", "atom": "O", "deprotonation_enthalpy_kcal_per_mol": 361.6}